**Electron affinities of radicals, calculated (isolated molecules, 298.15 K, machine-learned potential, ±2 kJ/mol)**

radical: anion, electron affinity (kJ/mol)
O=Cc1coc([S])n1: O=Cc1coc([S-])n1, 306.4
[O]B(O)N1CCSC1O: [O-]B(O)N1CCSC1O, 380.3